# Calculated conformers (gas phase, atoms numbered as in the SMILES, hydrogens last, ±0.1 kcal/mol)

## CSCC(=O)[C@H](O)CC#N

conformer	shape	ΔE (kcal/mol)
1	C1-S2-C3-C4 70°; S2-C3-C4-O5 -95°; C3-C4-C6-O7 -158°; C4-C6-O7-H17 -15°; C4-C6-C8-C9 -68°; hydrogen bond O7-H···O5 2.01 Å	0.00
2	C1-S2-C3-C4 63°; S2-C3-C4-O5 -127°; C3-C4-C6-O7 173°; C4-C6-O7-H17 4°; C4-C6-C8-C9 51°; hydrogen bond O7-H···O5 1.99 Å	0.50
3	C1-S2-C3-C4 -70°; S2-C3-C4-O5 100°; C3-C4-C6-O7 -34°; C4-C6-O7-H17 171°; C4-C6-C8-C9 -180°	1.35
4	C1-S2-C3-C4 -71°; S2-C3-C4-O5 93°; C3-C4-C6-O7 -52°; C4-C6-O7-H17 -72°; C4-C6-C8-C9 72°	2.39

19
CSCC(=O)[C@H](O)CC#N conformer 1, 0.00 kcal/mol
C 2.3261 1.1650 -1.7088
S 0.8443 0.2446 -2.1554
C 0.7076 -0.8389 -0.7083
C 0.3222 0.0356 0.4465
O 1.1484 0.5015 1.2059
C -1.1411 0.4315 0.6320
O -1.2186 1.5952 1.4023
C -1.9206 -0.6777 1.3682
C -2.0838 -1.9008 0.5873
N -2.1846 -2.8530 -0.0605
H 3.1838 0.4994 -1.6488
H 2.4848 1.8869 -2.5062
H 2.1971 1.6909 -0.7662
H -0.0595 -1.5711 -0.9511
H 1.6559 -1.3334 -0.5103
H -1.5931 0.6073 -0.3454
H -0.3455 1.7023 1.8056
H -2.9037 -0.2753 1.6052
H -1.4196 -0.9098 2.3079

19
CSCC(=O)[C@H](O)CC#N conformer 2, 0.50 kcal/mol
C -0.0027 -1.2897 2.5802
S -0.4303 -1.9252 0.9494
C -1.2972 -0.4779 0.3089
C -0.4105 0.7358 0.1860
O -0.7181 1.7979 0.6791
C 0.9162 0.6298 -0.5625
O 1.4885 1.8961 -0.6940
C 0.7604 -0.0218 -1.9405
C -0.3039 0.6049 -2.7234
N -1.1841 1.0894 -3.2953
H 0.5107 -2.0914 3.1044
H -0.9020 -1.0203 3.1292
H 0.6606 -0.4293 2.5130
H -2.1456 -0.2206 0.9400
H -1.6697 -0.7554 -0.6789
H 1.5685 -0.0252 0.0247
H 0.9083 2.5050 -0.2156
H 0.5458 -1.0850 -1.8348
H 1.7052 0.0830 -2.4699

19
CSCC(=O)[C@H](O)CC#N conformer 3, 1.35 kcal/mol
C 2.8148 0.8019 -1.1607
S 2.0170 -0.8125 -1.2169
C 0.3488 -0.2964 -1.6999
C -0.2566 0.4271 -0.5313
O -0.2948 1.6368 -0.4698
C -0.7307 -0.4151 0.6518
O -1.2194 -1.6394 0.1516
C -1.7934 0.3532 1.4378
C -2.2367 -0.4552 2.5707
N -2.5483 -1.1635 3.4301
H 2.8314 1.2530 -2.1500
H 2.3137 1.4674 -0.4616
H 3.8345 0.6292 -0.8259
H 0.3916 0.3656 -2.5616
H -0.1954 -1.2074 -1.9298
H 0.1426 -0.5807 1.2911
H -1.3854 -2.2293 0.8921
H -2.6460 0.5658 0.7943
H -1.3878 1.2996 1.7878

19
CSCC(=O)[C@H](O)CC#N conformer 4, 2.39 kcal/mol
C -1.3332 -2.6673 -0.9992
S -2.2194 -1.2493 -0.3300
C -1.2505 0.0883 -1.0770
C 0.0871 0.1031 -0.3897
O 1.0431 -0.5015 -0.8250
C 0.1571 0.8579 0.9422
O -0.3660 2.1633 0.8089
C 1.5744 0.8533 1.5115
C 2.4351 1.7286 0.7173
N 3.0286 2.4855 0.0758
H -1.4458 -2.7080 -2.0800
H -0.2785 -2.6295 -0.7387
H -1.7857 -3.5504 -0.5552
H -1.8038 1.0056 -0.8942
H -1.1290 -0.0861 -2.1435
H -0.5032 0.3449 1.6421
H 0.2567 2.6908 0.2965
H 1.5533 1.2266 2.5335
H 1.9796 -0.1558 1.5048

## CSCC(=O)[C@H](O)CCl

conformer	shape	ΔE (kcal/mol)
1	C1-S2-C3-C4 64°; S2-C3-C4-O5 -101°; C3-C4-C6-O7 -13°; C4-C6-O7-H16 -63°; C4-C6-C8-Cl9 69°	0.00
2	C1-S2-C3-C4 65°; S2-C3-C4-O5 -111°; C3-C4-C6-O7 177°; C4-C6-O7-H16 1°; C4-C6-C8-Cl9 50°; hydrogen bond O7-H···O5 1.99 Å	0.57
3	C1-S2-C3-C4 69°; S2-C3-C4-O5 -96°; C3-C4-C6-O7 -152°; C4-C6-O7-H16 -21°; C4-C6-C8-Cl9 -68°; hydrogen bond O7-H···O5 2.04 Å	0.85
4	C1-S2-C3-C4 -72°; S2-C3-C4-O5 88°; C3-C4-C6-O7 176°; C4-C6-O7-H16 4°; C4-C6-C8-Cl9 -80°; hydrogen bond O7-H···O5 1.94 Å	1.10
5	C1-S2-C3-C4 -70°; S2-C3-C4-O5 100°; C3-C4-C6-O7 -32°; C4-C6-O7-H16 -180°; C4-C6-C8-Cl9 -178°	1.57

18
CSCC(=O)[C@H](O)CCl conformer 1, 0.00 kcal/mol
C -0.7246 2.3143 -0.7809
S 0.4900 1.2691 -1.6024
C 1.4955 0.7850 -0.1758
C 0.6434 -0.0172 0.7700
O 0.1713 0.4704 1.7734
C 0.3804 -1.4894 0.4338
O 0.7394 -1.8473 -0.8743
C -1.0357 -1.8908 0.7986
Cl -2.2129 -1.1007 -0.2876
H -1.3276 1.7425 -0.0803
H -1.3632 2.7106 -1.5665
H -0.2302 3.1358 -0.2679
H 2.3088 0.1871 -0.5811
H 1.8753 1.6664 0.3354
H 1.0458 -2.0569 1.0926
H 0.1810 -1.3391 -1.4757
H -1.1656 -2.9609 0.6781
H -1.2711 -1.5790 1.8104

18
CSCC(=O)[C@H](O)CCl conformer 2, 0.57 kcal/mol
C 0.9219 -1.9596 1.8213
S 1.2564 -1.7489 0.0633
C -0.3813 -1.2010 -0.4731
C -0.7294 0.1273 0.1431
O -1.5944 0.2297 0.9858
C 0.0670 1.3687 -0.2514
O -0.4682 2.4961 0.3752
C 0.1233 1.5647 -1.7545
Cl -1.4985 1.4715 -2.4921
H 0.6470 -1.0187 2.2924
H 1.8419 -2.3275 2.2683
H 0.1314 -2.6913 1.9707
H -0.3403 -1.1255 -1.5586
H -1.1386 -1.9291 -0.1900
H 1.1002 1.2064 0.0799
H -1.2006 2.1765 0.9198
H 0.5189 2.5516 -1.9706
H 0.7434 0.8093 -2.2296

18
CSCC(=O)[C@H](O)CCl conformer 3, 0.85 kcal/mol
C 0.9100 1.1757 -2.5595
S 1.8824 0.6753 -1.1289
C 0.7408 1.1487 0.1962
C -0.4271 0.2131 0.1189
O -1.4450 0.5057 -0.4777
C -0.3161 -1.1850 0.7218
O -1.1652 -2.0594 0.0251
C -0.7661 -1.1931 2.1819
Cl 0.3407 -0.3022 3.2622
H 1.5048 0.9243 -3.4343
H -0.0366 0.6428 -2.6009
H 0.7310 2.2480 -2.5409
H 1.2901 1.0317 1.1268
H 0.4133 2.1782 0.0690
H 0.7113 -1.5420 0.6460
H -1.8208 -1.4960 -0.4087
H -0.7960 -2.2207 2.5267
H -1.7514 -0.7451 2.2763

18
CSCC(=O)[C@H](O)CCl conformer 4, 1.10 kcal/mol
C 1.2999 0.2529 -2.4326
S -0.0191 1.1619 -1.6099
C 0.6772 1.2388 0.0642
C 0.5935 -0.1322 0.6666
O 1.4835 -0.9449 0.5026
C -0.6182 -0.5447 1.5002
O -0.4881 -1.8910 1.8608
C -1.9691 -0.3940 0.8050
Cl -2.5604 1.2878 0.8242
H 0.9829 0.1256 -3.4649
H 2.2277 0.8200 -2.4075
H 1.4502 -0.7216 -1.9755
H 0.0819 1.9648 0.6105
H 1.7172 1.5548 0.0132
H -0.6198 0.0952 2.3923
H 0.3778 -2.1674 1.5262
H -1.9277 -0.7162 -0.2305
H -2.6894 -0.9897 1.3551

## CSCC(=O)[C@H](O)CN

conformer	shape	ΔE (kcal/mol)
1	C1-S2-C3-C4 62°; S2-C3-C4-O5 -120°; C3-C4-C6-O7 171°; C4-C6-O7-H16 11°; C4-C6-C8-N9 52°; hydrogen bond O7-H···O5 1.98 Å	0.00
2	C1-S2-C3-C4 72°; S2-C3-C4-O5 -91°; C3-C4-C6-O7 4°; C4-C6-O7-H16 -101°; C4-C6-C8-N9 85°; hydrogen bond O7-H···N9 2.02 Å	0.63
3	C1-S2-C3-C4 69°; S2-C3-C4-O5 -94°; C3-C4-C6-O7 -165°; C4-C6-O7-H16 -12°; C4-C6-C8-N9 176°; hydrogen bond O7-H···O5 2.02 Å	1.80
4	C1-S2-C3-C4 -176°; S2-C3-C4-O5 -128°; C3-C4-C6-O7 173°; C4-C6-O7-H16 9°; C4-C6-C8-N9 53°; hydrogen bond O7-H···O5 1.98 Å	2.08
5	C1-S2-C3-C4 63°; S2-C3-C4-O5 -114°; C3-C4-C6-O7 -176°; C4-C6-O7-H16 -4°; C4-C6-C8-N9 175°; hydrogen bond O7-H···O5 1.98 Å	2.17